## Electron affinities of radicals, calculated (isolated molecules, 298.15 K, machine-learned potential, ±2 kJ/mol)

radical: anion; electron affinity (kJ/mol)
CC(=O)c1cccc(N[CH]C#N)c1: CC(=O)c1cccc(N[CH-]C#N)c1; 164
CS(=O)(=O)c1cccc(C(=O)NC[NH])c1: CS(=O)(=O)c1cccc(C(=O)NC[NH-])c1; 169
C[CH]S(=O)(=O)NCC(C)(C)C: C[CH-]S(=O)(=O)NCC(C)(C)C; 185
[CH2]C(=O)CC(C=C)OC(=O)C[SiH3]: C=CC(CC([CH2-])=O)OC(=O)C[SiH3]; 209
[CH2]C(=O)c1cccc(NCC#N)c1: [CH2-]C(=O)c1cccc(NCC#N)c1; 219
C=CC([CH]C(C)=O)OC(=O)C[SiH3]: C=CC([CH-]C(C)=O)OC(=O)C[SiH3]; 225
[CH2]S(=O)(=O)OC(C)C(=C)C: C=C(C)C(C)OS([CH2-])(=O)=O; 240
[CH2]S(=O)(=O)OC(C)CCS: [CH2-]S(=O)(=O)OC(C)CCS; 244
CC(=O)c1cccc([N]CC#N)c1: CC(=O)c1cccc([N-]CC#N)c1; 247
[CH2]S(=O)(=O)c1cccc(C(=O)NCN)c1: [CH2-]S(=O)(=O)c1cccc(C(=O)NCN)c1; 255
C=CC(CC(C)=O)OC(=O)[CH][SiH3]: C=CC(CC(C)=O)OC(=O)[CH-][SiH3]; 262
CC(CC[S])OS(C)(=O)=O: CC(CC[S-])OS(C)(=O)=O; 266
CCS(=O)(=O)[N]CC(C)(C)C: CCS(=O)(=O)[N-]CC(C)(C)C; 283
CS(=O)(=O)c1cccc(C(=O)[N]CN)c1: CS(=O)(=O)c1cccc(C(=O)[N-]CN)c1; 332
C[Si](C)(C)COS([O])(=O)=O: C[Si](C)(C)COS(=O)(=O)[O-]; 462